Proton affinities (calculated, gas phase, 298.15 K, ±2 kJ/mol)

CC(=O)CSCC(C)C

ion formed: atom; proton affinity (kJ/mol)
CC(=O)C[SH+]CC(C)C: S; 860.8
CC(=[OH+])CSCC(C)C: O; 842.5

CC(=O)CSCC(N)=O

CC(=O)CSCC(N)=[OH+]: O; 931.0
CC(=O)C[SH+]CC(N)=O: S; 852.2

CC(=O)CSCCC#N

CC(=[OH+])CSCCC#N: O; 865.0
CC(=O)C[SH+]CCC#N: S; 832.6
CC(=O)CSCCC#[NH+]: N; 810.5

CC(=O)CSCCN

CC(=O)CSCC[NH3+]: N; 969.8
CC(=O)C[SH+]CCN: S; 850.6

CC(=O)CSCO

CC(=[OH+])CSCO: O; 865.5
CC(=O)C[SH+]CO: S; 830.3

CC(=O)CSCS

CC(=[OH+])CSCS: O; 842.8
CC(=O)C[SH+]CS: S; 835.8